## Computed conformers (gas phase, atoms numbered as in the SMILES, hydrogens last, from a machine-learned potential, ±0.1 kcal/mol)

### CN(c1ccc2ccnnc2n1)[C@H]1CC[C@H]2C[C@@H](C#N)CC[C@H]2C1

conformer	shape	relative energy (kcal/mol)
1	C1-N2-C3-C4 -12°; C1-N2-C13-C14 -69°	0.00
2	C1-N2-C3-C4 -172°; C1-N2-C13-C14 -44°	1.53
3	C1-N2-C3-C4 -9°; C1-N2-C13-C14 130°	2.21
4	C1-N2-C3-C4 -14°; C1-N2-C13-C14 -73°	2.38
5	C1-N2-C3-C4 14°; C1-N2-C13-C14 -53°	2.49

### CN(c1ccc2ncc(P(C)C)cc2c1)c1ccsn1

conformer	shape	relative energy (kcal/mol)
1	C1-N2-C3-C4 -63°; C8-C9-P10-C11 -52°; C1-N2-C16-C17 174°	0.00
2	C1-N2-C3-C4 64°; C8-C9-P10-C11 -53°; C1-N2-C16-C17 -174°	0.01
3	C1-N2-C3-C4 -64°; C8-C9-P10-C11 -171°; C1-N2-C16-C17 174°	0.04
4	C1-N2-C3-C4 -110°; C8-C9-P10-C11 -50°; C1-N2-C16-C17 -177°	0.47
5	C1-N2-C3-C4 65°; C8-C9-P10-C11 20°; C1-N2-C16-C17 -175°	0.83

### CN(c1ccc2nccnc2c1)c1nnc(C#N)[nH]1

conformer	shape	relative energy (kcal/mol)
1	C1-N2-C3-C4 151°; C1-N2-C13-N14 -22°	0.00
2	C1-N2-C3-C4 31°; C1-N2-C13-N14 12°	0.11
3	C1-N2-C3-C4 -108°; C1-N2-C13-N14 -1°	0.83
4	C1-N2-C3-C4 152°; C1-N2-C13-N14 167°	2.39

### CN(c1ccc[nH]1)[C@]12CCC[C@]1(S(=O)(=O)c1nnon1)CNC2

conformer	shape	relative energy (kcal/mol)
1	C1-N2-C3-C4 105°; C1-N2-C8-C9 -77°; C11-C12-S13-O14 39°; C12-S13-C16-N17 -177°; hydrogen bond N7-H···N22 2.11 Å	0.00
2	C1-N2-C3-C4 103°; C1-N2-C8-C9 -76°; C11-C12-S13-O14 -79°; C12-S13-C16-N17 -81°; hydrogen bond N7-H···N22 2.09 Å	1.06
3	C1-N2-C3-C4 -62°; C1-N2-C8-C9 -170°; C11-C12-S13-O14 42°; C12-S13-C16-N17 -84°	2.58
4	C1-N2-C3-C4 -61°; C1-N2-C8-C9 -57°; C11-C12-S13-O14 68°; C12-S13-C16-N17 -90°	2.76

### CN(c1ccc[nH]1)c1ccnnc1S(C)(=O)=O

conformer	shape	relative energy (kcal/mol)
1	C1-N2-C3-C4 67°; C1-N2-C8-C9 -150°; N12-C13-S14-C15 -21°	0.00
2	C1-N2-C3-C4 34°; C1-N2-C8-C9 -80°; N12-C13-S14-C15 1°; hydrogen bond N7-H···O17 2.18 Å	0.65

### CN(c1cccc(C(N)=O)c1)c1nnc2cccnc2n1

conformer	shape	relative energy (kcal/mol)
1	C1-N2-C3-C4 35°; C6-C7-C8-N9 155°; C7-C8-N9-H28 -172°; C1-N2-C12-N13 3°	0.00
2	C1-N2-C3-C4 42°; C6-C7-C8-N9 157°; C7-C8-N9-H28 -22°; C1-N2-C12-N13 -175°	0.44
3	C1-N2-C3-C4 -134°; C6-C7-C8-N9 -20°; C7-C8-N9-H28 -172°; C1-N2-C12-N13 -173°	0.98
4	C1-N2-C3-C4 -140°; C6-C7-C8-N9 -19°; C7-C8-N9-H28 -172°; C1-N2-C12-N13 6°	1.26